A relaxed molecule: calculated positions (Å); atoms in the order of the SMILES, hydrogens last

Positions:
C1 2.53 -0.32 -1.44
C2 2.79 0.23 -0.26
C3 2.41 -0.33 1.08
C4 1.88 -1.75 1.08
Cl5 3.14 -2.93 0.62
S6 1.20 0.76 1.90
C7 -0.12 0.70 0.76
C8 -1.40 0.75 1.15
C9 -2.48 0.82 0.22
C10 -3.42 0.88 -0.54
C11 -4.54 0.95 -1.47
H12 2.04 -1.28 -1.53
H13 2.82 0.17 -2.35
H14 3.30 1.19 -0.22
H15 3.27 -0.28 1.75
H16 1.05 -1.87 0.39
H17 1.55 -2.02 2.08
H18 0.15 0.69 -0.29
H19 -1.65 0.74 2.20
H20 -5.43 0.49 -1.04
H21 -4.78 1.98 -1.70
H22 -4.31 0.43 -2.40

Bonds of each atom but hydrogen, with their lengths:
C1: C2 1.33, H12 1.08, H13 1.07
C2: C1 1.33, C3 1.50, H14 1.09
C3: C2 1.50, C4 1.52, S6 1.82, H15 1.09
C4: C3 1.52, Cl5 1.79, H16 1.09, H17 1.09
Cl5: C4 1.79
S6: C3 1.82, C7 1.75
C7: S6 1.75, C8 1.34, H18 1.08
C8: C7 1.34, C9 1.43, H19 1.08
C9: C8 1.43, C10 1.21
C10: C9 1.21, C11 1.46
C11: C10 1.46, H20 1.09, H21 1.08, H22 1.09

Double bonds: C1=C2, C7=C8
Triple bond: C9#C10

C3 [C@H]: H15, C4, S6 anticlockwise seen from C2
C7=C8 E: S6 and C9 on opposite sides

SMILES: C=C[C@H](CCl)S/C=C/C#CC